Distorted molecules, calculated positions (Å) and forces (eV/Å, ±0.009). Atoms in the order of the SMILES, hydrogens last

COCCC(=S)[N+](=O)[O-]

Energy above the relaxed shape: 4.31 eV

atom x y z Fx Fy Fz
C1 1.69 0.94 -1.60 -4.51 -3.40 -5.79
O2 1.19 0.47 -0.48 1.44 -2.96 3.39
C3 0.19 1.03 0.16 -7.55 -4.91 2.12
C4 -0.19 0.14 1.57 0.79 -1.05 -2.06
C5 -0.41 -1.42 1.19 -3.21 5.92 -0.72
S6 0.21 -2.73 1.61 1.96 -3.11 1.10
N7 -1.71 -1.55 0.21 -3.09 5.03 3.83
O8 -1.58 -2.21 -0.72 0.71 -3.17 -3.83
O9 -2.81 -0.83 0.43 3.63 -1.85 0.19
H10 0.70 1.10 -2.33 1.35 -0.93 0.72
H11 2.15 0.10 -2.23 0.53 2.07 1.36
H12 1.70 1.92 -1.56 2.85 4.75 -0.05
H13 -0.97 0.72 -0.24 2.86 1.34 -0.52
H14 0.06 1.99 0.51 1.00 2.88 0.17
H15 -1.09 0.58 2.10 1.24 -0.67 -0.79
H16 0.74 0.14 2.11 0.00 0.04 0.86

Bond to hydrogen, length, relaxed length, force on H away from its neighbour:
C1–H10 1.24 1.09 -1.62
C1–H11 1.15 1.08 -2.05
C1–H12 0.98 1.10 4.77
C3–H13 1.27 1.10 -2.79
C3–H14 1.03 1.10 2.62
C4–H15 1.13 1.09 -1.61
C4–H16 1.08 1.08 0.43

N[C@@H](O)[C@@H](O)COC(F)(F)F

Energy above the relaxed shape: 1.16 eV

atom x y z Fx Fy Fz
N1 -1.72 0.62 0.83 -7.12 -0.74 3.81
C2 -0.81 1.42 0.30 1.25 1.99 -0.56
O3 0.22 1.76 1.23 -0.49 2.65 -1.42
C4 -0.29 0.82 -1.02 -0.97 1.65 -0.47
O5 0.80 1.58 -1.43 -1.44 -1.39 -3.86
C6 -0.01 -0.62 -0.98 0.64 -0.32 2.22
O7 0.86 -0.82 0.26 -1.04 -0.94 -0.59
C8 1.33 -2.08 0.35 0.45 0.37 0.61
F9 0.34 -3.01 0.39 0.87 0.65 -0.12
F10 2.06 -2.20 1.47 -0.88 0.13 -0.56
F11 2.15 -2.35 -0.66 -0.37 -0.47 -0.15
H12 -2.43 1.01 1.62 2.38 -0.42 -2.70
H13 -1.54 -0.26 1.21 1.28 -1.58 0.06
H14 -1.34 2.36 0.06 0.77 -0.14 -0.03
H15 0.61 0.97 1.49 1.14 -2.26 0.76
H16 -1.12 0.95 -1.78 0.76 -0.09 0.66
H17 1.19 1.87 -0.68 2.03 1.48 3.53
H18 -0.93 -1.20 -0.91 0.26 -0.17 0.19
H19 0.62 -0.92 -1.75 0.49 -0.41 -1.39

Bond to hydrogen, length, relaxed length, force on H away from its neighbour:
N1–H12 1.13 1.01 -3.52
N1–H13 0.98 1.02 1.69
C2–H14 1.11 1.09 -0.48
O3–H15 0.92 0.97 2.64
C4–H16 1.13 1.09 -1.01
O5–H17 0.89 0.96 4.33
C6–H18 1.09 1.09 -0.12
C6–H19 1.04 1.08 1.45

C=CC(=O)CCC(=O)C#CC

Energy above the relaxed shape: 9.31 eV

atom x y z Fx Fy Fz
C1 -0.78 0.69 4.04 -13.77 0.74 -0.55
C2 -1.78 0.36 3.07 22.99 -2.00 -0.99
C3 -1.01 -0.32 1.68 -10.73 3.07 0.41
O4 -1.94 -0.40 0.80 3.77 -0.79 1.31
C5 0.37 -0.33 1.51 3.79 0.84 1.94
C6 0.79 -0.63 0.12 -5.52 0.01 -3.21
C7 0.24 0.62 -0.80 5.22 -2.28 -1.51
O8 0.31 1.73 -0.37 -1.38 0.79 0.07
C9 0.59 0.31 -2.32 -1.35 5.22 25.88
C10 0.50 0.12 -3.36 1.59 -5.43 -25.73
C11 0.89 -0.25 -4.82 -6.39 8.26 1.96
H12 -1.50 0.87 4.92 2.37 0.49 -0.11
H13 0.13 0.44 4.06 6.60 -1.50 0.02
H14 -2.65 0.38 3.09 -14.90 0.63 0.38
H15 0.74 -1.11 2.19 0.28 -0.03 0.17
H16 0.72 0.70 2.06 -0.39 -2.25 -1.90
H17 1.82 -0.69 -0.13 0.44 -0.45 -0.06
H18 -0.04 -1.53 -0.41 3.10 2.08 1.89
H19 1.73 0.15 -5.29 1.28 1.44 0.00
H20 0.85 -1.16 -5.04 -0.47 -7.58 -1.06
H21 -0.21 0.22 -5.40 3.47 -1.26 1.08

Bond to hydrogen, length, relaxed length, force on H away from its neighbour:
C1–H12 1.15 1.08 -1.49
C1–H13 0.94 1.08 6.76
C2–H14 0.87 1.08 14.92
C5–H15 1.10 1.09 0.22
C5–H16 1.22 1.09 -2.87
C6–H17 1.06 1.09 0.47
C6–H18 1.33 1.09 -4.08
C11–H19 1.04 1.09 1.58
C11–H20 0.94 1.09 7.63
C11–H21 1.33 1.09 -3.79

N[C@@H](O)CC=O

Energy above the relaxed shape: 0.21 eV

atom x y z Fx Fy Fz
N1 1.46 1.29 0.14 -3.11 0.84 -0.58
C2 0.71 0.08 0.13 0.99 -1.81 -0.55
O3 0.59 -0.45 1.45 0.25 0.49 0.12
C4 -0.66 0.26 -0.47 -0.64 0.76 -0.94
C5 -1.51 -0.99 -0.58 1.67 -1.86 1.48
O6 -1.16 -2.10 -0.11 -0.77 2.38 -1.04
H7 2.34 1.15 0.49 2.37 -0.48 0.96
H8 0.97 1.94 0.76 0.38 -0.12 -0.29
H9 1.27 -0.67 -0.51 -0.56 0.77 0.71
H10 0.15 -1.30 1.40 -0.13 -0.25 -0.19
H11 -1.23 1.02 0.11 0.15 -0.36 -0.26
H12 -0.55 0.69 -1.51 -0.18 -0.34 0.82
H13 -2.46 -0.89 -1.08 -0.43 -0.01 -0.25

Bond to hydrogen, length, relaxed length, force on H away from its neighbour:
N1–H7 0.96 1.01 2.60
N1–H8 1.02 1.02 -0.43
C2–H9 1.13 1.10 -1.19
O3–H10 0.96 0.97 0.29
C4–H11 1.11 1.09 -0.46
C4–H12 1.13 1.09 -0.90
C5–H13 1.08 1.11 0.49

Cc1ccc(C(=C=O)CCO)cc1

Energy above the relaxed shape: 1.05 eV

atom x y z Fx Fy Fz
C1 3.12 -2.53 -0.60 0.00 0.02 0.04
C2 2.08 -1.46 -0.47 -0.04 0.07 -0.10
C3 1.55 -1.10 0.76 -0.06 0.01 0.39
C4 0.56 -0.13 0.88 -1.38 0.91 3.67
C5 0.07 0.53 -0.25 -0.20 0.15 0.34
C6 -0.97 1.57 -0.13 -0.03 0.05 -0.01
C7 -1.25 2.34 -1.17 0.02 -0.03 0.03
O8 -1.49 3.02 -2.08 -0.01 0.00 0.00
C9 -1.75 1.80 1.14 -0.03 0.00 0.03
C10 -2.74 0.67 1.43 0.02 -0.01 -0.02
O11 -3.72 0.57 0.42 -0.04 0.01 0.01
C12 0.60 0.17 -1.50 0.06 -0.05 0.02
C13 1.59 -0.80 -1.60 0.03 -0.04 -0.01
H14 2.67 -3.48 -0.88 -0.01 -0.01 0.00
H15 3.65 -2.68 0.34 0.00 0.00 0.00
H16 3.85 -2.28 -1.36 0.00 0.01 0.00
H17 1.91 -1.59 1.66 0.01 0.00 -0.01
H18 0.07 0.20 2.15 1.72 -1.14 -4.32
H19 -1.06 1.92 1.98 -0.03 0.02 -0.04
H20 -2.32 2.73 1.06 -0.01 0.02 -0.02
H21 -2.20 -0.27 1.55 0.00 0.01 0.00
H22 -3.27 0.88 2.35 -0.01 0.01 0.01
H23 -3.27 0.39 -0.41 0.02 -0.01 -0.02
H24 0.24 0.65 -2.40 -0.01 0.01 0.03
H25 1.98 -1.05 -2.58 0.00 0.00 0.01

Bond to hydrogen, length, relaxed length, force on H away from its neighbour:
C1–H14 1.09 1.09 0.01
C1–H15 1.09 1.09 0.00
C1–H16 1.08 1.08 0.00
C3–H17 1.09 1.09 0.00
C4–H18 1.40 1.08 -4.79
C9–H19 1.09 1.09 -0.05
C9–H20 1.09 1.09 0.02
C10–H21 1.09 1.09 -0.01
C10–H22 1.08 1.08 0.02
O11–H23 0.96 0.96 0.03
C12–H24 1.08 1.08 -0.02
C13–H25 1.08 1.08 -0.01

FCC=C=Cc1ccc(C(F)(F)F)cc1

Energy above the relaxed shape: 2.64 eV

atom x y z Fx Fy Fz
F1 -0.05 1.24 -4.50 -2.07 2.60 -1.42
C2 1.01 0.52 -4.25 4.03 -0.79 0.57
C3 1.74 1.02 -3.01 -3.29 -7.46 2.83
C4 1.77 0.23 -1.88 0.05 0.88 -1.40
C5 1.75 -0.56 -0.79 -3.67 4.85 -0.78
C6 0.80 -0.37 0.33 -2.66 0.18 1.19
C7 -0.37 0.52 0.21 0.96 0.04 -3.11
C8 -1.41 0.53 1.06 2.83 -2.82 5.05
C9 -1.20 -0.24 2.41 -1.46 2.45 -4.26
C10 -2.31 -0.02 3.40 -1.51 -0.74 0.00
F11 -2.73 1.25 3.64 1.70 -0.29 0.05
F12 -1.96 -0.61 4.55 -0.38 0.43 0.26
F13 -3.53 -0.55 3.02 1.28 -0.61 -0.09
C14 -0.14 -1.13 2.49 -1.38 0.40 1.85
C15 0.82 -1.20 1.53 1.07 1.92 -4.42
H16 0.59 -0.41 -4.01 0.22 -2.05 0.03
H17 1.85 0.47 -5.08 -2.16 0.22 1.06
H18 2.25 1.83 -3.05 3.31 5.35 -0.19
H19 2.39 -1.29 -0.65 3.42 -3.52 0.33
H20 -0.54 1.13 -0.77 0.80 -1.14 1.75
H21 -2.20 1.19 1.02 -1.73 1.19 -0.40
H22 -0.07 -1.74 3.38 0.13 -0.08 0.06
H23 1.63 -1.86 1.42 0.52 -1.01 1.04

Bond to hydrogen, length, relaxed length, force on H away from its neighbour:
C2–H16 1.05 1.09 1.74
C2–H17 1.18 1.09 -2.29
C3–H18 0.96 1.07 6.29
C5–H19 0.98 1.09 4.90
C7–H20 1.17 1.08 -2.18
C8–H21 1.03 1.08 2.10
C14–H22 1.08 1.08 0.10
C15–H23 1.05 1.08 0.93